Conformers, calculated (isolated molecules, atoms numbered as in the SMILES, hydrogens last, from a machine-learned potential, ±0.1 kcal/mol):

CC(C)(C)/C=C/C=C/C=C/C1CCC1

conformer,shape,ΔE (kcal/mol)
1,C1-C2-C5-C6 0°; C5-C6-C7-C8 -180°; C7-C8-C9-C10 -180°; C9-C10-C11-C12 128°,0.00
2,C1-C2-C5-C6 0°; C5-C6-C7-C8 180°; C7-C8-C9-C10 179°; C9-C10-C11-C12 -133°,1.08
3,C1-C2-C5-C6 1°; C5-C6-C7-C8 -180°; C7-C8-C9-C10 180°; C9-C10-C11-C12 -52°,1.88
4,C1-C2-C5-C6 120°; C5-C6-C7-C8 -180°; C7-C8-C9-C10 30°; C9-C10-C11-C12 128°,3.13
5,C1-C2-C5-C6 0°; C5-C6-C7-C8 -180°; C7-C8-C9-C10 -30°; C9-C10-C11-C12 106°,4.81

CC(C)(C)/C=C/C=C\C=C/C1CCC1

conformer,shape,ΔE (kcal/mol)
1,C1-C2-C5-C6 -1°; C5-C6-C7-C8 178°; C7-C8-C9-C10 -179°; C9-C10-C11-C12 -126°,0.00
2,C1-C2-C5-C6 115°; C5-C6-C7-C8 177°; C7-C8-C9-C10 -57°; C9-C10-C11-C12 126°,1.72
3,C1-C2-C5-C6 -121°; C5-C6-C7-C8 180°; C7-C8-C9-C10 -180°; C9-C10-C11-C12 -179°,1.74
4,C1-C2-C5-C6 -6°; C5-C6-C7-C8 169°; C7-C8-C9-C10 -51°; C9-C10-C11-C12 -139°,2.67

CC(C)[C@@H](c1ncoc1O/C(CCN)=N/O/C=N\O)S(N)(=O)=O

conformer,shape,ΔE (kcal/mol)
1,C1-C2-C4-C5 66°; C2-C4-C5-N6 83°; O8-C9-O10-C11 68°; C9-O10-C11-C12 32°; O10-C11-C12-C13 99°; hydrogen bond N14-H···O22 2.14 Å; hydrogen bond N21-H···N6 2.17 Å,0.00
2,C1-C2-C4-C5 176°; C2-C4-C5-N6 61°; O8-C9-O10-C11 66°; C9-O10-C11-C12 45°; O10-C11-C12-C13 87°; hydrogen bond N21-H···N6 2.30 Å,1.43
3,C1-C2-C4-C5 173°; C2-C4-C5-N6 65°; O8-C9-O10-C11 90°; C9-O10-C11-C12 -178°; O10-C11-C12-C13 103°; hydrogen bond N21-H···N6 2.26 Å,2.60
4,C1-C2-C4-C5 179°; C2-C4-C5-N6 83°; O8-C9-O10-C11 99°; C9-O10-C11-C12 178°; O10-C11-C12-C13 95°; hydrogen bond O19-H···O23 1.97 Å,4.50
5,C1-C2-C4-C5 -179°; C2-C4-C5-N6 24°; O8-C9-O10-C11 66°; C9-O10-C11-C12 16°; O10-C11-C12-C13 122°; hydrogen bond N21-H···N14 2.04 Å,4.62

CC(C)[C@@H](c1ncoc1O/C(CCN)=N\O/C=N/O)S(N)(=O)=O

conformer,shape,ΔE (kcal/mol)
1,C1-C2-C4-C5 55°; C2-C4-C5-N6 34°; O8-C9-O10-C11 86°; C9-O10-C11-C12 170°; O10-C11-C12-C13 58°; hydrogen bond N21-H···N18 2.05 Å,0.00
2,C1-C2-C4-C5 -82°; C2-C4-C5-N6 27°; O8-C9-O10-C11 -150°; C9-O10-C11-C12 -142°; O10-C11-C12-C13 -61°,0.79
3,C1-C2-C4-C5 -83°; C2-C4-C5-N6 31°; O8-C9-O10-C11 84°; C9-O10-C11-C12 174°; O10-C11-C12-C13 -71°; hydrogen bond N21-H···N18 2.07 Å,1.27
4,C1-C2-C4-C5 57°; C2-C4-C5-N6 61°; O8-C9-O10-C11 62°; C9-O10-C11-C12 4°; O10-C11-C12-C13 60°,1.65